Computed geometry and vibrations (gas phase, Å, at the energy minimum)

ONC(F)(F)c1ccc2nccnc2c1CC1(O)CCCC1, C15H17F2N3O2:

39
ONC(F)(F)c1ccc2nccnc2c1CC1(O)CCCC1 C15H17F2N3O2
C 3.40 -0.60 1.04
C -3.23 -0.44 -0.81
C 1.13 0.22 0.86
H 1.66 0.26 -4.09
F -4.02 0.45 1.53
N 0.49 0.40 -2.42
C 0.09 1.18 0.25
C -0.72 0.09 -1.88
H 2.73 0.91 -0.39
H -4.20 -0.63 -0.38
H 1.94 1.83 1.99
H 2.79 -0.84 3.11
H -0.05 -1.00 -5.42
C 1.71 0.78 2.16
C -2.95 -0.88 -2.08
C -2.71 0.78 1.31
H 3.36 -1.69 1.05
C 2.99 -0.03 2.42
F -2.68 2.14 1.33
O 0.56 -1.06 1.21
C 0.70 0.01 -3.65
H 2.20 -0.71 -0.81
H -2.34 0.68 3.26
C 2.39 -0.04 0.03
H 4.42 -0.32 0.77
C -1.00 0.51 -0.54
H -0.97 -1.23 2.15
H 3.76 0.59 2.85
O -1.88 -1.05 2.46
N -1.44 -1.00 -3.92
H -3.68 -1.41 -2.67
N -1.89 0.37 2.40
C -1.69 -0.60 -2.64
H 0.42 -1.55 0.39
H -0.35 1.76 1.05
C -2.27 0.25 -0.04
H 0.62 1.87 -0.41
C -0.27 -0.70 -4.40
H 0.97 0.72 2.96

Harmonic vibrations (cm^-1): 29, 51, 59, 64, 76, 108, 145, 148, 182, 185, 205, 221, 234, 270, 301, 316, 337, 354, 386, 394, 410, 440, 448, 476, 525, 529, 551, 560, 593, 602, 626, 656, 679, 692, 721, 730, 740, 757, 806, 827, 831, 851, 867, 884, 892, 904, 915, 933, 946, 986, 990, 997, 1029, 1039, 1045, 1057, 1061, 1075, 1103, 1111, 1117, 1155, 1177, 1186, 1210, 1225, 1238, 1245, 1252, 1268, 1292, 1306, 1316, 1331, 1342, 1346, 1351, 1369, 1388, 1405, 1411, 1440, 1457, 1479, 1486, 1490, 1493, 1497, 1522, 1539, 1562, 1608, 1614, 1652, 3048, 3056, 3065, 3076, 3083, 3096, 3107, 3114, 3128, 3160, 3163, 3179, 3209, 3238, 3503, 3587, 3806
Zero-point energy: 196.3 kcal/mol
Entropy at 298.15 K (vibrations below 60 cm^-1 counted as 60): 582.3 J/(mol K)
Rotational constants (GHz): 0.327, 0.301, 0.179

ON[C@H](NC1CCCC1)c1cnnnc1, C9H15N5O:

30
ON[C@H](NC1CCCC1)c1cnnnc1 C9H15N5O
C 3.37 -0.58 0.41
H -0.71 -0.70 1.37
N -0.20 0.02 -0.50
H 3.81 1.31 -0.58
H 3.86 -1.54 0.27
H 1.84 -0.52 -2.02
H 4.20 -0.09 -1.57
C -3.63 -0.13 0.88
O -1.47 2.31 0.41
N -4.95 -1.35 -0.56
H -3.61 0.51 1.75
C 1.19 0.32 -0.17
C -2.47 -0.45 0.20
C 3.48 0.30 -0.85
N -3.88 -1.71 -1.25
H -0.54 0.71 -1.17
H 3.85 -0.10 1.26
N -1.24 1.27 1.38
H 1.29 1.28 0.34
H -0.33 1.50 1.77
H 1.61 -0.73 1.72
C 1.86 -0.77 0.66
H -2.29 2.71 0.72
N -4.83 -0.56 0.50
C -2.67 -1.28 -0.90
H 1.88 1.25 -2.04
C -1.10 0.01 0.63
H -1.85 -1.61 -1.51
C 2.06 0.36 -1.42
H 1.52 -1.74 0.28

Harmonic vibrations (cm^-1): 14, 30, 32, 59, 80, 103, 162, 167, 223, 275, 291, 320, 364, 375, 423, 450, 486, 581, 623, 649, 673, 727, 770, 790, 803, 831, 859, 882, 896, 911, 957, 961, 972, 981, 996, 1006, 1044, 1049, 1064, 1089, 1092, 1100, 1160, 1180, 1196, 1207, 1215, 1239, 1249, 1277, 1302, 1319, 1321, 1339, 1343, 1347, 1372, 1376, 1388, 1391, 1409, 1488, 1492, 1502, 1503, 1516, 1528, 1571, 1619, 2934, 3040, 3044, 3046, 3056, 3070, 3088, 3100, 3106, 3123, 3203, 3215, 3491, 3503, 3829
Zero-point energy: 158.5 kcal/mol
Entropy at 298.15 K (vibrations below 60 cm^-1 counted as 60): 503.0 J/(mol K)
Rotational constants (GHz): 1.354, 0.297, 0.271

ON[C@](O)(c1cc[nH]c1)[C@H]1C[C@H](/C=C/c2ccccn2)COCO1, C17H21N3O4:

45
ON[C@](O)(c1cc[nH]c1)[C@H]1C[C@H](/C=C/c2ccccn2)COCO1 C17H21N3O4
H 2.62 1.92 -0.68
H -0.58 -2.30 1.91
C -0.31 -1.25 1.71
H -5.36 3.80 1.36
H -0.64 -0.78 3.78
C 0.82 -1.31 0.67
O 1.27 1.12 0.91
H -3.36 2.74 2.42
H 1.71 -1.75 1.12
H 2.42 0.06 2.26
H -1.69 1.04 2.46
C -2.11 0.52 1.61
C 1.54 -2.10 -3.84
C -4.88 1.13 -0.65
H 2.14 1.80 2.57
C -1.53 -0.59 1.14
N 2.41 -2.92 -3.17
O 3.90 1.30 -2.01
H -1.96 -1.05 0.26
C -4.93 2.89 0.95
H -6.34 2.71 -0.68
C 2.85 -2.30 -2.03
C 2.25 -1.07 -1.96
H 2.70 -3.83 -3.47
N -3.82 0.55 -0.09
C 2.40 -0.07 -0.86
C -3.82 2.31 1.54
H 0.52 -1.99 -0.14
H 0.98 -1.38 3.41
H 0.32 0.30 -0.64
C 1.69 0.87 2.22
H -5.28 0.63 -1.53
O 3.49 -0.41 -0.01
C -3.29 1.14 0.99
C 1.14 0.02 0.01
H 3.74 1.23 -2.95
C 1.42 -0.94 -3.12
H 0.81 -0.09 -3.37
H 1.09 -2.41 -4.77
C -5.48 2.29 -0.18
O 0.62 0.61 3.08
H 4.28 -0.19 -0.52
N 2.58 1.26 -1.45
C 0.17 -0.73 3.06
H 3.53 -2.78 -1.35

Harmonic vibrations (cm^-1): 21, 27, 28, 54, 63, 76, 88, 95, 126, 153, 165, 204, 212, 230, 239, 256, 288, 299, 312, 322, 351, 379, 392, 408, 413, 460, 472, 479, 493, 500, 530, 540, 621, 627, 640, 643, 652, 696, 718, 722, 753, 768, 793, 806, 833, 845, 869, 872, 887, 902, 906, 913, 929, 953, 964, 982, 984, 1001, 1006, 1010, 1014, 1048, 1057, 1066, 1069, 1086, 1093, 1116, 1123, 1133, 1143, 1157, 1164, 1164, 1185, 1219, 1237, 1247, 1268, 1270, 1280, 1300, 1316, 1318, 1330, 1337, 1350, 1364, 1370, 1375, 1393, 1403, 1410, 1419, 1421, 1439, 1466, 1476, 1492, 1501, 1504, 1510, 1526, 1529, 1613, 1613, 1635, 1708, 2986, 2998, 3041, 3054, 3069, 3098, 3100, 3136, 3147, 3165, 3183, 3186, 3199, 3212, 3251, 3273, 3277, 3507, 3693, 3773, 3828
Zero-point energy: 233.6 kcal/mol
Entropy at 298.15 K (vibrations below 60 cm^-1 counted as 60): 637.2 J/(mol K)
Rotational constants (GHz): 0.352, 0.137, 0.119

ON[C@](O)(c1cc[nH]c1)[C@H]1C[C@H](/C=C\c2ccccn2)COCO1, C17H21N3O4:

45
ON[C@](O)(c1cc[nH]c1)[C@H]1C[C@H](/C=C\c2ccccn2)COCO1 C17H21N3O4
C -0.27 1.86 -0.94
H 1.57 3.32 -1.07
H 3.14 -2.33 -1.25
C 0.98 -2.48 1.70
O 0.23 2.46 0.26
C -0.19 -4.40 2.48
H 1.24 -1.24 -2.47
H 4.41 -0.78 0.27
O -1.57 2.69 1.74
O 1.63 2.92 -1.95
C -1.36 -3.80 2.03
H 3.25 1.65 0.04
N 2.91 -1.36 -1.14
C -1.30 -2.54 1.42
H -3.74 -0.37 0.30
H -2.94 2.29 0.23
H 1.89 -1.92 1.54
C -1.76 0.50 0.66
H 0.29 3.15 -3.57
C 3.57 -0.48 -0.33
N -0.13 -1.90 1.25
C 1.89 -0.72 -1.79
H -0.99 0.29 1.41
H 1.95 -4.14 2.66
C 1.90 0.60 -1.39
C 0.95 1.67 -1.85
H -1.22 3.89 0.12
C -2.54 -1.92 0.96
H -0.42 -0.29 -0.79
C -0.68 3.33 0.89
H -0.22 -5.37 2.96
C 2.96 0.75 -0.46
C -1.07 0.58 -0.71
N 0.49 1.30 -3.17
H -1.82 0.52 -1.50
H 1.32 1.18 -3.75
C -2.74 -0.63 0.63
C -2.46 1.79 1.09
O -0.25 2.37 -3.75
H -3.23 1.57 1.83
H -0.90 2.60 -1.44
H -2.31 -4.30 2.14
H -3.39 -2.59 0.89
H -0.09 3.99 1.52
C 1.01 -3.72 2.32

Harmonic vibrations (cm^-1): 18, 27, 49, 53, 58, 65, 100, 106, 134, 152, 169, 181, 206, 251, 257, 276, 286, 319, 338, 369, 374, 390, 410, 418, 439, 442, 477, 480, 505, 518, 570, 573, 584, 600, 633, 640, 652, 705, 710, 712, 735, 753, 754, 812, 818, 838, 858, 864, 888, 904, 906, 916, 940, 956, 967, 988, 999, 1009, 1011, 1024, 1048, 1064, 1065, 1086, 1086, 1091, 1105, 1120, 1130, 1140, 1144, 1160, 1165, 1170, 1180, 1213, 1230, 1240, 1252, 1273, 1277, 1295, 1302, 1316, 1338, 1349, 1352, 1360, 1372, 1396, 1409, 1413, 1424, 1435, 1442, 1452, 1473, 1477, 1489, 1491, 1503, 1511, 1515, 1526, 1603, 1608, 1634, 1691, 2967, 2976, 3035, 3048, 3096, 3106, 3120, 3124, 3132, 3160, 3164, 3185, 3198, 3210, 3256, 3273, 3276, 3466, 3686, 3692, 3770
Zero-point energy: 233.8 kcal/mol
Entropy at 298.15 K (vibrations below 60 cm^-1 counted as 60): 630.3 J/(mol K)
Rotational constants (GHz): 0.322, 0.195, 0.149